# Conformers, computed (gas phase, atoms numbered as in the SMILES, hydrogens last, ±0.4 kJ/mol)

## C=CN(CO)NC(F)(F)Nc1cc(C(N)=O)ncn1

| conformer | shape | energy above the lowest (kJ/mol) |
| --- | --- | --- |
| 1 | C1-C2-N3-C4 -138°; C2-N3-C4-O5 75°; N3-C4-O5-H25 -68°; C2-N3-N6-C7 132°; N3-N6-C7-F8 57° | 0.0 |
| 2 | C1-C2-N3-C4 5°; C2-N3-C4-O5 -71°; N3-C4-O5-H25 -93°; C2-N3-N6-C7 95°; N3-N6-C7-F8 69° | 11.1 |
| 3 | C1-C2-N3-C4 161°; C2-N3-C4-O5 93°; N3-C4-O5-H25 60°; C2-N3-N6-C7 -124°; N3-N6-C7-F8 -49°; hydrogen bond N6-H···N19 2.14 Å | 16.3 |
| 4 | C1-C2-N3-C4 -160°; C2-N3-C4-O5 -72°; N3-C4-O5-H25 -48°; C2-N3-N6-C7 145°; N3-N6-C7-F8 -160° | 17.8 |
| 5 | C1-C2-N3-C4 157°; C2-N3-C4-O5 151°; N3-C4-O5-H25 -36°; C2-N3-N6-C7 -98°; N3-N6-C7-F8 148°; hydrogen bond O5-H···N19 1.96 Å | 22.1 |

## C=Cc1cc(SC)c([C@](O)([C@H]2S[C@H](Cl)CC[C@H]2C(N)=O)[N+](=O)[O-])[nH]1

| conformer | shape | energy above the lowest (kJ/mol) |
| --- | --- | --- |
| 1 | C1-C2-C3-C4 178°; C4-C5-S6-C7 -80°; C5-C8-C9-O10 168°; C8-C9-O10-H32 -170°; C8-C9-C11-S12 75°; C9 on C11 equatorial; Cl14 on C13 axial; C18 on C17 axial; hydrogen bond O10-H···O20 1.64 Å | 0.0 |
| 2 | C1-C2-C3-C4 -2°; C4-C5-S6-C7 -80°; C5-C8-C9-O10 169°; C8-C9-O10-H32 -172°; C8-C9-C11-S12 75°; C9 on C11 equatorial; Cl14 on C13 axial; C18 on C17 axial; hydrogen bond O10-H···O20 1.65 Å | 3.5 |
| 3 | C1-C2-C3-C4 163°; C4-C5-S6-C7 89°; C5-C8-C9-O10 -42°; C8-C9-O10-H32 48°; C8-C9-C11-S12 -58°; C9 on C11 equatorial; Cl14 on C13 axial; C18 on C17 axial | 7.6 |
| 4 | C1-C2-C3-C4 172°; C4-C5-S6-C7 -88°; C5-C8-C9-O10 -21°; C8-C9-O10-H32 39°; C8-C9-C11-S12 58°; C9 on C11 equatorial; Cl14 on C13 axial; C18 on C17 axial | 15.6 |
| 5 | C1-C2-C3-C4 -4°; C4-C5-S6-C7 -74°; C5-C8-C9-O10 -37°; C8-C9-O10-H32 48°; C8-C9-C11-S12 -61°; C9 on C11 equatorial; Cl14 on C13 axial; C18 on C17 axial | 21.1 |

## C=Cc1cc(SC)c([C@](O)([C@H]2S[C@H](Cl)CC[C@@H]2C(N)=O)[N+](=O)[O-])[nH]1

| conformer | shape | energy above the lowest (kJ/mol) |
| --- | --- | --- |
| 1 | C1-C2-C3-C4 -5°; C4-C5-S6-C7 -94°; C5-C8-C9-O10 -1°; C8-C9-O10-H32 22°; C8-C9-C11-S12 47°; C9 on C11 equatorial; Cl14 on C13 axial; C18 on C17 equatorial; hydrogen bond N19-H···O10 2.29 Å | 0.0 |
| 2 | C1-C2-C3-C4 -179°; C4-C5-S6-C7 -90°; C5-C8-C9-O10 -12°; C8-C9-O10-H32 25°; C8-C9-C11-S12 116°; C9 on C11 equatorial; Cl14 on C13 axial; C18 on C17 equatorial; hydrogen bond N24-H···O20 1.86 Å | 4.1 |
| 3 | C1-C2-C3-C4 -3°; C4-C5-S6-C7 -97°; C5-C8-C9-O10 1°; C8-C9-O10-H32 25°; C8-C9-C11-S12 43°; C9 on C11 equatorial; Cl14 on C13 axial; C18 on C17 equatorial; hydrogen bond N19-H···O22 2.28 Å | 13.9 |
| 4 | C1-C2-C3-C4 4°; C4-C5-S6-C7 87°; C5-C8-C9-O10 -21°; C8-C9-O10-H32 27°; C8-C9-C11-S12 62° | 17.0 |
| 5 | C1-C2-C3-C4 -178°; C4-C5-S6-C7 -98°; C5-C8-C9-O10 -158°; C8-C9-O10-H32 82°; C8-C9-C11-S12 -176°; hydrogen bond O10-H···O22 2.01 Å | 21.3 |

## C#C/C=N/OC(=O)Cc1ccc(F)cc1

| conformer | shape | energy above the lowest (kJ/mol) |
| --- | --- | --- |
| 1 | C3-N4-O5-C6 174°; N4-O5-C6-O7 178°; O5-C6-C8-C9 -77°; C6-C8-C9-C10 -63° | 0.0 |
| 2 | C3-N4-O5-C6 180°; N4-O5-C6-O7 -3°; O5-C6-C8-C9 -90°; C6-C8-C9-C10 -70° | 2.7 |
| 3 | C3-N4-O5-C6 180°; N4-O5-C6-O7 180°; O5-C6-C8-C9 -180°; C6-C8-C9-C10 -90° | 3.4 |

## C#C/C=N\OC(=O)Cc1ccc(F)cc1

| conformer | shape | energy above the lowest (kJ/mol) |
| --- | --- | --- |
| 1 | C3-N4-O5-C6 176°; N4-O5-C6-O7 2°; O5-C6-C8-C9 78°; C6-C8-C9-C10 -84° | 0.0 |
| 2 | C3-N4-O5-C6 -178°; N4-O5-C6-O7 -3°; O5-C6-C8-C9 -80°; C6-C8-C9-C10 88° | 0.0 |
| 3 | C3-N4-O5-C6 -177°; N4-O5-C6-O7 -2°; O5-C6-C8-C9 -79°; C6-C8-C9-C10 -86° | 0.1 |
| 4 | C3-N4-O5-C6 -176°; N4-O5-C6-O7 -1°; O5-C6-C8-C9 -82°; C6-C8-C9-C10 -85° | 0.2 |

## C1=C(Oc2ccccc2)C[C@H]1c1ccccc1

| conformer | shape | energy above the lowest (kJ/mol) |
| --- | --- | --- |
| 1 | C1-C2-O3-C4 3°; C2-O3-C4-C5 -124°; C10-C11-C12-C13 -120° | 0.0 |
| 2 | C1-C2-O3-C4 -4°; C2-O3-C4-C5 -59°; C10-C11-C12-C13 64° | 0.0 |
| 3 | C1-C2-O3-C4 -3°; C2-O3-C4-C5 -72°; C10-C11-C12-C13 -113° | 0.2 |
| 4 | C1-C2-O3-C4 -4°; C2-O3-C4-C5 139°; C10-C11-C12-C13 -114° | 0.4 |
| 5 | C1-C2-O3-C4 148°; C2-O3-C4-C5 146°; C10-C11-C12-C13 78° | 2.8 |